Reaction enthalpies from bond strengths, calculated (isolated molecules, 298.15 K, bond dissociation enthalpies in kcal/mol, ±0.5 kcal/mol)

CC#CC(CS(C)=O)C(=O)O + C -> CC#CC(C)C(=O)O + CS(C)=O; broken C-C in CC#CC(CS(C)=O)C(=O)O 72.9, C-H in C 104.7; formed C-C in CC#CC(C)C(=O)O 73.5, C-H in CS(C)=O 101.5; ΔH 177.6 - 175.0 = 2.6 kcal/mol

CC(=O)C(CC#N)C(=O)O + F -> N#CCF + CC(=O)CC(=O)O; broken C-C in CC(=O)C(CC#N)C(=O)O 72.4, F-H in F 136.3; formed C-F in N#CCF 98.7, C-H in CC(=O)CC(=O)O 91.2; ΔH 208.7 - 189.9 = 18.8 kcal/mol

CC(=O)CC(CCC#N)C(=O)O + F -> N#CCCC(F)C(=O)O + CC(C)=O; broken C-C in CC(=O)CC(CCC#N)C(=O)O 78.1, F-H in F 136.3; formed C-F in N#CCCC(F)C(=O)O 103.7, C-H in CC(C)=O 96.4; ΔH 214.4 - 200.1 = 14.3 kcal/mol